Computed conformers (isolated molecules, atoms numbered as in the SMILES, hydrogens last, from a machine-learned potential, ±0.4 kJ/mol)

C#CCC[C@H](N)C#CC

conformer: shape | relative energy (kJ/mol)
1: C2-C3-C4-C5 -66°; C3-C4-C5-N6 -63°; C4-C5-N6-H16 -73° | 0.0
2: C2-C3-C4-C5 62°; C3-C4-C5-N6 -175°; C4-C5-N6-H16 -69° | 0.4

C#CCC[C@H](N)[C@H]1CO1

1: C2-C3-C4-C5 -175°; C3-C4-C5-N6 60°; C4-C5-N6-H16 65°; C4-C5-C7-C8 96° | 0.0
2: C2-C3-C4-C5 -176°; C3-C4-C5-N6 -64°; C4-C5-N6-H16 72°; C4-C5-C7-C8 91° | 0.5
3: C2-C3-C4-C5 82°; C3-C4-C5-N6 61°; C4-C5-N6-H16 68°; C4-C5-C7-C8 96° | 0.9
4: C2-C3-C4-C5 -65°; C3-C4-C5-N6 -64°; C4-C5-N6-H16 175°; C4-C5-C7-C8 -142° | 1.5
5: C2-C3-C4-C5 66°; C3-C4-C5-N6 -81°; C4-C5-N6-H16 61°; C4-C5-C7-C8 91° | 1.5

C#CCC[C@H](N)OC(F)(F)F

1: C2-C3-C4-C5 64°; C3-C4-C5-N6 -175°; C4-C5-N6-H18 -58°; C4-C5-O7-C8 -146°; C5-O7-C8-F9 -173° | 0.0
2: C2-C3-C4-C5 177°; C3-C4-C5-N6 -177°; C4-C5-N6-H18 -57°; C4-C5-O7-C8 -144°; C5-O7-C8-F9 -174° | 2.4
3: C2-C3-C4-C5 -178°; C3-C4-C5-N6 -62°; C4-C5-N6-H18 -59°; C4-C5-O7-C8 -144°; C5-O7-C8-F9 -55° | 3.5
4: C2-C3-C4-C5 -69°; C3-C4-C5-N6 71°; C4-C5-N6-H18 -54°; C4-C5-O7-C8 -143°; C5-O7-C8-F9 -55° | 4.6
5: C2-C3-C4-C5 176°; C3-C4-C5-N6 59°; C4-C5-N6-H18 176°; C4-C5-O7-C8 -145°; C5-O7-C8-F9 -175° | 6.2

C=C(C)[C@H](N)CC

1: C1-C2-C4-N5 -116°; C2-C4-N5-H14 65°; C2-C4-C6-C7 -60° | 0.0
2: C1-C2-C4-N5 -120°; C2-C4-N5-H14 61°; C2-C4-C6-C7 -174° | 2.7
3: C1-C2-C4-N5 10°; C2-C4-N5-H14 59°; C2-C4-C6-C7 57° | 3.5
4: C1-C2-C4-N5 117°; C2-C4-N5-H14 174°; C2-C4-C6-C7 -174° | 6.6
5: C1-C2-C4-N5 105°; C2-C4-N5-H14 176°; C2-C4-C6-C7 -66° | 7.4

C=C(C)[C@H](N)CC(=O)OC

1: C1-C2-C4-N5 -122°; C2-C4-N5-H17 173°; C2-C4-C6-C7 -172°; C4-C6-C7-O8 -6°; C6-C7-O9-C10 179°; hydrogen bond N5-H···O8 2.28 Å | 0.0
2: C1-C2-C4-N5 10°; C2-C4-N5-H17 -71°; C2-C4-C6-C7 57°; C4-C6-C7-O8 66°; C6-C7-O9-C10 176°; hydrogen bond N5-H···O8 2.26 Å | 3.4
3: C1-C2-C4-N5 -123°; C2-C4-N5-H17 178°; C2-C4-C6-C7 -61°; C4-C6-C7-O8 -69°; C6-C7-O9-C10 -177° | 5.2
4: C1-C2-C4-N5 6°; C2-C4-N5-H17 -77°; C2-C4-C6-C7 59°; C4-C6-C7-O8 68°; C6-C7-O9-C10 176° | 7.1
5: C1-C2-C4-N5 112°; C2-C4-N5-H17 174°; C2-C4-C6-C7 -64°; C4-C6-C7-O8 -45°; C6-C7-O9-C10 180° | 8.6

C=C(C)[C@H](N)C[C@H]1CO1

1: C1-C2-C4-N5 -118°; C2-C4-N5-H16 -170°; C2-C4-C6-C7 -166°; C4-C6-C7-C8 -143°; hydrogen bond N5-H···O9 2.23 Å | 0.0
2: C1-C2-C4-N5 -121°; C2-C4-N5-H16 62°; C2-C4-C6-C7 -62°; C4-C6-C7-C8 -142° | 1.9
3: C1-C2-C4-N5 8°; C2-C4-N5-H16 174°; C2-C4-C6-C7 53°; C4-C6-C7-C8 -161° | 4.4
4: C1-C2-C4-N5 -125°; C2-C4-N5-H16 -179°; C2-C4-C6-C7 -63°; C4-C6-C7-C8 99° | 4.5
5: C1-C2-C4-N5 -116°; C2-C4-N5-H16 54°; C2-C4-C6-C7 -169°; C4-C6-C7-C8 95° | 5.5